**Calculated enthalpies of homolysis (gas phase, 298.15 K, some bonds left out, machine-learned potential, ±2 kJ/mol)**

CS(=O)(=O)CBC1CC1

| bond | radicals formed | enthalpy of homolysis (kJ/mol) |
| --- | --- | --- |
| C-S | [CH3] (methyl radical) + O=[S](=O)CBC1CC1 | 299 |
| C-S | C[S](=O)=O + [CH2]BC1CC1 | 279 |
| C-B | [CH2]S(C)(=O)=O + [BH]C1CC1 | 451 |
| C-B | [BH]CS(C)(=O)=O + [CH]1CC1 | 492 |
| C-H | [CH2]S(=O)(=O)CBC1CC1 + [H] (hydrogen atom) | 437 |
| C-H | CS(=O)(=O)[CH]BC1CC1 + [H] (hydrogen atom) | 404 |
| B-H | CS(=O)(=O)C[B]C1CC1 + [H] (hydrogen atom) | 434 |
| C-H | CS(=O)(=O)CB[C]1CC1 + [H] (hydrogen atom) | 418 |
| C-H | CS(=O)(=O)CBC1[CH]C1 + [H] (hydrogen atom) | 453 |

OC(S)c1ccno1

| bond | radicals formed | enthalpy of homolysis (kJ/mol) |
| --- | --- | --- |
| C-O | [OH] (hydroxyl radical) + S[CH]c1ccno1 | 327 |
| C-S | O[CH]c1ccno1 + [SH] (sulfanyl radical) | 249 |
| C-C | O[CH]S + [c]1ccno1 | 428 |
| O-H | [O]C(S)c1ccno1 + [H] (hydrogen atom) | 437 |
| S-H | OC([S])c1ccno1 + [H] (hydrogen atom) | 371 |
| C-H | OC(S)c1[c]cno1 + [H] (hydrogen atom) | 512 |
| C-H | OC(S)c1c[c]no1 + [H] (hydrogen atom) | 489 |

N#CC=CCF

| bond | radicals formed | enthalpy of homolysis (kJ/mol) |
| --- | --- | --- |
| C-C | [C]#N + [CH]=CCF | 554 |
| C-C | [CH]=CC#N + [CH2]F | 438 |
| C-F | [CH2]C=CC#N + [F] (fluorine atom) | 393 |
| C-H | N#C[C]=CCF + [H] (hydrogen atom) | 453 |
| C-H | N#CC=[C]CF + [H] (hydrogen atom) | 471 |
| C-H | N#CC=C[CH]F + [H] (hydrogen atom) | 342 |

[N-]=[N+]=CCCC[N+](=O)[O-]

| bond | radicals formed | enthalpy of homolysis (kJ/mol) |
| --- | --- | --- |
| C-C | [CH]=[N+]=[N-] + [CH2]CC[N+](=O)[O-] | 361 |
| C-C | [CH2]C=[N+]=[N-] + [CH2]C[N+](=O)[O-] | 304 |
| C-C | [CH2]CC=[N+]=[N-] + [CH2][N+](=O)[O-] | 382 |
| C-H | [N-]=[N+]=[C]CCC[N+](=O)[O-] + [H] (hydrogen atom) | 399 |
| C-H | [N-]=[N+]=C[CH]CC[N+](=O)[O-] + [H] (hydrogen atom) | 310 |
| C-H | [N-]=[N+]=CC[CH]C[N+](=O)[O-] + [H] (hydrogen atom) | 417 |
| C-H | [N-]=[N+]=CCC[CH][N+](=O)[O-] + [H] (hydrogen atom) | 406 |
| C-N | [CH2]CCC=[N+]=[N-] + O=[N+][O-] | 260 |

COC(=O)C(=O)B(O)O

| bond | radicals formed | enthalpy of homolysis (kJ/mol) |
| --- | --- | --- |
| C-O | C[O] (methoxy radical) + O=[C]C(=O)B(O)O | 379 |
| C-C | CO[C]=O + O=[C]B(O)O | 320 |
| C-B | COC(=O)[C]=O + O[B]O | 393 |
| C-H | [CH2]OC(=O)C(=O)B(O)O + [H] (hydrogen atom) | 418 |
| O-H | COC(=O)C(=O)B([O])O + [H] (hydrogen atom) | 491 |

COC1CNC1P(C)C

| bond | radicals formed | enthalpy of homolysis (kJ/mol) |
| --- | --- | --- |
| C-O | C[O] (methoxy radical) + CP(C)C1[CH]CN1 | 369 |
| C-P | COC1[CH]NC1 + C[P]C | 289 |
| C-P | COC1CNC1[P]C + [CH3] (methyl radical) | 313 |
| C-H | [CH2]OC1CNC1P(C)C + [H] (hydrogen atom) | 405 |
| C-H | CO[C]1CNC1P(C)C + [H] (hydrogen atom) | 402 |
| C-H | COC1[CH]NC1P(C)C + [H] (hydrogen atom) | 397 |
| N-H | COC1C[N]C1P(C)C + [H] (hydrogen atom) | 385 |
| C-H | COC1CN[C]1P(C)C + [H] (hydrogen atom) | 376 |
| C-H | [CH2]P(C)C1NCC1OC + [H] (hydrogen atom) | 412 |

NNc1nc(CO)ns1

| bond | radicals formed | enthalpy of homolysis (kJ/mol) |
| --- | --- | --- |
| N-N | [NH2] (amino radical) + [NH]c1nc(CO)ns1 | 244 |
| C-N | [NH]N + OCc1n[c]sn1 | 378 |
| C-C | NNc1n[c]ns1 + [CH2]O | 430 |
| C-O | [CH2]c1nsc(NN)n1 + [OH] (hydroxyl radical) | 355 |
| N-H | [NH]Nc1nc(CO)ns1 + [H] (hydrogen atom) | 347 |
| N-H | N[N]c1nc(CO)ns1 + [H] (hydrogen atom) | 316 |
| C-H | NNc1nc([CH]O)ns1 + [H] (hydrogen atom) | 344 |
| O-H | NNc1nc(C[O])ns1 + [H] (hydrogen atom) | 455 |

N#CC(N)C(=O)OCF

| bond | radicals formed | enthalpy of homolysis (kJ/mol) |
| --- | --- | --- |
| C-C | [C]#N + N[CH]C(=O)OCF | 389 |
| C-N | N#C[CH]C(=O)OCF + [NH2] (amino radical) | 312 |
| C-C | N#C[CH]N + O=[C]OCF | 301 |
| C-O | N#CC(N)[C]=O + [O]CF | 395 |
| C-F | [CH2]OC(=O)C(N)C#N + [F] (fluorine atom) | 479 |
| C-H | N#C[C](N)C(=O)OCF + [H] (hydrogen atom) | 303 |
| N-H | N#CC([NH])C(=O)OCF + [H] (hydrogen atom) | 434 |
| C-H | N#CC(N)C(=O)O[CH]F + [H] (hydrogen atom) | 427 |